Reaction enthalpies from bond strengths, computed (gas phase, 298.15 K, bond dissociation enthalpies in kcal/mol, machine-learned potential, ±0.6 kcal/mol)

C=CC(C=O)c1ccc(N)cc1 + O → O=CO + C=CCc1ccc(N)cc1: ΔH -8.2 kcal/mol
  broken: C-C in C=CC(C=O)c1ccc(N)cc1 59.9, O-H in O 118.6
  formed: C-O in O=CO 109.2, C-H in C=CCc1ccc(N)cc1 77.5